## Computed conformers of CC#C[C@H](CC(=O)O)N=O (isolated molecules, atoms numbered as in the SMILES, hydrogens last, ±0.1 kcal/mol)

conformer,shape,ΔE (kcal/mol)
1,C3-C4-C5-C6 171°; C4-C5-C6-O7 -22°; C5-C6-O8-H17 178°; C3-C4-N9-O10 127°,0.00
2,C3-C4-C5-C6 177°; C4-C5-C6-O7 -6°; C5-C6-O8-H17 180°; C3-C4-N9-O10 -96°,0.90
3,C3-C4-C5-C6 72°; C4-C5-C6-O7 29°; C5-C6-O8-H17 -177°; C3-C4-N9-O10 127°,1.32
4,C3-C4-C5-C6 61°; C4-C5-C6-O7 -125°; C5-C6-O8-H17 -180°; C3-C4-N9-O10 -120°,2.05
5,C3-C4-C5-C6 -177°; C4-C5-C6-O7 154°; C5-C6-O8-H17 -179°; C3-C4-N9-O10 -99°,2.24

17
CC#C[C@H](CC(=O)O)N=O conformer 1, 0.00 kcal/mol
C 0.622 3.322 1.565
C 0.574 1.949 1.075
C 0.550 0.815 0.666
C 0.470 -0.565 0.207
C -0.476 -0.750 -0.962
C -0.379 -2.135 -1.540
O 0.565 -2.871 -1.419
O -1.469 -2.452 -2.260
N 0.084 -1.402 1.425
O -0.881 -2.090 1.239
H 0.007 3.431 2.456
H 1.643 3.603 1.818
H 0.254 4.012 0.809
H 1.464 -0.943 -0.042
H -1.504 -0.543 -0.675
H -0.208 -0.044 -1.748
H -1.314 -3.337 -2.613

17
CC#C[C@H](CC(=O)O)N=O conformer 2, 0.90 kcal/mol
C 2.750 2.410 0.338
C 1.563 1.601 0.086
C 0.571 0.945 -0.120
C -0.587 0.120 -0.426
C -0.697 -1.069 0.512
C -1.931 -1.880 0.233
O -2.797 -1.583 -0.547
O -1.966 -2.999 0.980
N -0.356 -0.433 -1.831
O -0.893 0.220 -2.680
H 2.470 3.409 0.664
H 3.345 2.500 -0.568
H 3.369 1.957 1.110
H -1.506 0.705 -0.456
H -0.730 -0.734 1.548
H 0.179 -1.709 0.413
H -2.783 -3.459 0.747

17
CC#C[C@H](CC(=O)O)N=O conformer 3, 1.32 kcal/mol
C 2.595 -1.372 1.491
C 1.707 -0.533 0.694
C 0.975 0.173 0.046
C 0.087 0.985 -0.775
C -1.279 0.359 -0.978
C -2.088 0.429 0.287
O -1.982 1.272 1.137
O -2.998 -0.562 0.349
N 0.830 1.261 -2.073
O 0.210 0.967 -3.058
H 3.016 -2.170 0.883
H 3.413 -0.782 1.898
H 2.052 -1.822 2.320
H -0.016 1.976 -0.325
H -1.827 0.908 -1.746
H -1.199 -0.671 -1.315
H -3.497 -0.421 1.164

17
CC#C[C@H](CC(=O)O)N=O conformer 4, 2.05 kcal/mol
C -0.663 -3.133 -0.154
C -0.667 -1.677 -0.224
C -0.662 -0.472 -0.286
C -0.662 0.982 -0.324
C 0.268 1.589 0.729
C 1.695 1.159 0.525
O 2.391 0.636 1.351
O 2.125 1.448 -0.721
N -2.057 1.449 0.044
O -2.569 2.100 -0.826
H 0.170 -3.482 0.453
H -1.587 -3.493 0.294
H -0.571 -3.565 -1.148
H -0.434 1.359 -1.320
H 0.222 2.677 0.656
H -0.040 1.281 1.723
H 3.039 1.142 -0.771